Relaxed molecules, computed positions (Å). Atoms in the order of the SMILES, hydrogens last

Positions:
N1 0.464 -1.518 -0.727
C2 1.041 -0.167 -0.699
C3 0.056 0.805 -0.058
N4 -1.191 0.798 -0.828
C5 -0.170 0.486 1.418
O6 -0.913 -0.704 1.597
H7 -0.289 -1.530 -1.404
H8 1.151 -2.188 -1.043
H9 1.954 -0.200 -0.102
H10 1.298 0.201 -1.696
H11 0.500 1.802 -0.126
H12 -1.838 0.159 -0.378
H13 -1.628 1.708 -0.797
H14 -0.746 1.286 1.884
H15 0.798 0.426 1.931
H16 -0.487 -1.366 1.028

Bonds of each atom but hydrogen, with their lengths:
N1: C2 1.469, H7 1.013, H8 1.010
C2: N1 1.469, C3 1.525, H9 1.091, H10 1.093
C3: C2 1.525, N4 1.466, C5 1.527, H11 1.094
N4: C3 1.466, H12 1.015, H13 1.010
C5: C3 1.527, O6 1.414, H14 1.090, H15 1.097
O6: C5 1.414, H16 0.971

SMILES: NC[C@@H](N)CO

Positions:
C1 -0.040 -3.423 2.178
C2 -1.138 -2.410 2.213
O3 -2.139 -2.462 2.867
O4 -0.844 -1.374 1.364
C5 -1.768 -0.362 1.275
C6 -1.582 0.705 0.492
C7 -0.464 1.048 -0.386
C8 -0.541 2.259 -1.087
C9 0.470 2.666 -1.941
C10 1.593 1.856 -2.113
C11 2.645 2.263 -2.996
N12 3.497 2.593 -3.708
C13 1.686 0.644 -1.425
C14 0.670 0.245 -0.571
H15 0.064 -3.811 1.167
H16 0.902 -2.950 2.450
H17 -0.269 -4.229 2.865
H18 -2.649 -0.499 1.882
H19 -2.391 1.423 0.520
H20 -1.411 2.888 -0.957
H21 0.395 3.601 -2.477
H22 2.557 0.021 -1.562
H23 0.757 -0.692 -0.048

Bonds of each atom but hydrogen, with their lengths:
C1: C2 1.494, H15 1.088, H16 1.089, H17 1.084
C2: C1 1.494, O3 1.197, O4 1.371
O3: C2 1.197
O4: C2 1.371, C5 1.373
C5: O4 1.373, C6 1.336, H18 1.079
C6: C5 1.336, C7 1.462, H19 1.082
C7: C6 1.462, C8 1.401, C14 1.402
C8: C7 1.401, C9 1.385, H20 1.081
C9: C8 1.385, C10 1.395, H21 1.080
C10: C9 1.395, C11 1.432, C13 1.397
C11: C10 1.432, N12 1.158
N12: C11 1.158
C13: C10 1.397, C14 1.386, H22 1.080
C14: C7 1.402, C13 1.386, H23 1.077

Double bonds: C2=O3, C5=C6
Triple bond: C11#N12
Aromatic bonds: C7:C8, C7:C14, C8:C9, C9:C10, C10:C13, C13:C14

SMILES: CC(=O)O/C=C\c1ccc(C#N)cc1